**Bonds broken and formed, computed (isolated molecules, 298.15 K, bond dissociation enthalpies in kJ/mol, from a machine-learned potential, ±2 kJ/mol)**

NCCCCCCl + Cl → ClCCCCl + CCN: ΔH 21 kJ/mol
  broken: C-C in NCCCCCCl 374, Cl-H in Cl 431
  formed: C-Cl in ClCCCCl 358, C-H in CCN 426

NCCCCOS(=O)(=O)O + ClCl → Cl + NC(Cl)CCCOS(=O)(=O)O: ΔH -112 kJ/mol
  broken: H-C in NCCCCOS(=O)(=O)O 401, Cl-Cl in ClCl 242
  formed: H-Cl in Cl 431, C-Cl in NC(Cl)CCCOS(=O)(=O)O 324

NCCCCS + CCl → CN + SCCCCCl: ΔH -1 kJ/mol
  broken: N-C in NCCCCS 357, C-Cl in CCl 350
  formed: N-C in CN 352, C-Cl in SCCCCCl 356

NCCCN[N+](=O)[O-] + N → NCCCN + N[N+](=O)[O-]: ΔH 41 kJ/mol
  broken: C-N in NCCCN[N+](=O)[O-] 395, N-H in N 449
  formed: C-N in NCCCN 359, N-H in N[N+](=O)[O-] 444

NCCCOc1ccccc1 + O → NCCO + COc1ccccc1: ΔH 53 kJ/mol
  broken: C-C in NCCCOc1ccccc1 370, O-H in O 496
  formed: C-O in NCCO 405, C-H in COc1ccccc1 408

NCCCc1ccc(F)cc1 + CCl → C + NCCCc1ccc(F)c(Cl)c1: ΔH -12 kJ/mol
  broken: H-C in NCCCc1ccc(F)cc1 481, C-Cl in CCl 350
  formed: H-C in C 438, C-Cl in NCCCc1ccc(F)c(Cl)c1 405

Nc1ccc(CCCC=O)cc1 + BrBr → Nc1ccc(Br)cc1 + O=CCCCBr: ΔH -21 kJ/mol
  broken: C-C in Nc1ccc(CCCC=O)cc1 435, Br-Br in BrBr 192
  formed: C-Br in Nc1ccc(Br)cc1 347, C-Br in O=CCCCBr 301